Conformers, calculated (isolated molecules, atoms numbered as in the SMILES, hydrogens last, machine-learned potential, ±0.4 kJ/mol)

**CS(=O)(=O)[C@@H]1C[C@@H]1[SiH3]**

| conformer | shape | relative energy (kJ/mol) |
| --- | --- | --- |
| 1 | C1-S2-C5-C6 154° | 0.00 |
| 2 | C1-S2-C5-C6 -77° | 2.13 |

**CS(=O)(=O)[C@@H]1C[C@H]1[SiH3]**

| conformer | shape | relative energy (kJ/mol) |
| --- | --- | --- |
| 1 | C1-S2-C5-C6 148° | 0.00 |
| 2 | C1-S2-C5-C6 -82° | 0.16 |
| 3 | C1-S2-C5-C6 20° | 18.56 |

**CS(=O)(=O)[C@@H]1C[C@@H]1c1ccc(C#N)cc1**

| conformer | shape | relative energy (kJ/mol) |
| --- | --- | --- |
| 1 | C1-S2-C5-C6 137°; C6-C7-C8-C9 1° | 0.00 |
| 2 | C1-S2-C5-C6 -90°; C6-C7-C8-C9 -141° | 3.35 |
| 3 | C1-S2-C5-C6 23°; C6-C7-C8-C9 42° | 13.02 |